Enthalpies of isomers (calculated, isolated molecules, 298.15 K):

C15H21NO4 (±1.3 kJ/mol)

isomer	ΔH relative to the lowest isomer listed (kJ/mol)
C#C[C@]1(COCC=O)COC[C@@H]2C[C@H](NC(C)=O)C[C@H]21	5
C#C[C@]1(COCC=O)COC[C@H]2C[C@H](NC(C)=O)C[C@H]21	4
C#C[C@]1(COCC=O)COC[C@H]2C[C@H](NC(C)=O)C[C@@H]21	0
C#C[C@]1(COCC=O)COC[C@H]2C[C@@H](NC(C)=O)C[C@@H]21	0

C11H17F4NO2 (±1.2 kJ/mol)

isomer	ΔH relative to the lowest isomer listed (kJ/mol)
CC(C)[C@]1(C(F)(F)F)CNC[C@H](F)[C@@]1(C)C(=O)O	5
CC(C)[C@]1(C(F)(F)F)CNC[C@@H](F)[C@@]1(C)C(=O)O	1
CC(C)[C@]1(C(F)(F)F)CNC[C@H](F)[C@]1(C)C(=O)O	1
CC(C)[C@]1(C(F)(F)F)CNC[C@@H](F)[C@]1(C)C(=O)O	0

C8H13NO4 (±2 kJ/mol)

isomer	ΔH relative to the lowest isomer listed (kJ/mol)
O=C(O)CC[C@H](CC1CC1)[N+](=O)[O-]	298
CN(/C=C/CC(=O)O)CCC(=O)O	0